## Computed effects of one substituent (gas phase, 298.15 K, ±2 kJ/mol)

### Bond dissociation enthalpy

substituent      molecule               product                        bond dissociation enthalpy (kJ/mol)
benzyl           O=Cc1ccccc1Cc1ccccc1   O=Cc1[c]cccc1Cc1ccccc1 + [H]   472
aminomethyl      NCc1ccccc1C=O          NCc1ccc[c]c1C=O + [H]          473
ethyl            CCc1ccccc1C=O          CCc1ccc[c]c1C=O + [H]          473
hydroxymethyl    O=Cc1ccccc1CO          O=Cc1[c]cccc1CO + [H]          473
vinyl            C=Cc1ccccc1C=O         C=Cc1ccc[c]c1C=O + [H]         473
cyclopropyl      O=Cc1ccccc1C1CC1       O=Cc1[c]cccc1C1CC1 + [H]       474
acetamido        CC(=O)Nc1ccccc1C=O     CC(=O)Nc1ccc[c]c1C=O + [H]     474
formyl           O=Cc1ccccc1C=O         O=Cc1[c]cccc1C=O + [H]         474
acetoxy          CC(=O)Oc1ccccc1C=O     CC(=O)Oc1ccc[c]c1C=O + [H]     475
dimethylamino    CN(C)c1ccccc1C=O       CN(C)c1ccc[c]c1C=O + [H]       475
acetyl           CC(=O)c1ccccc1C=O      CC(=O)c1ccc[c]c1C=O + [H]      477
methylthio       CSc1ccccc1C=O          CSc1ccc[c]c1C=O + [H]          478
methylsulfonyl   CS(=O)(=O)c1ccccc1C=O  CS(=O)(=O)c1ccc[c]c1C=O + [H]  479
phenyl           O=Cc1ccccc1-c1ccccc1   O=Cc1[c]cccc1-c1ccccc1 + [H]   480
bromo            O=Cc1ccccc1Br          O=Cc1[c]cccc1Br + [H]          481
chloro           O=Cc1ccccc1Cl          O=Cc1[c]cccc1Cl + [H]          481
methoxycarbonyl  COC(=O)c1ccccc1C=O     COC(=O)c1ccc[c]c1C=O + [H]     482
fluoro           O=Cc1ccccc1F           O=Cc1[c]cccc1F + [H]           482
trifluoromethyl  O=Cc1ccccc1C(F)(F)F    O=Cc1[c]cccc1C(F)(F)F + [H]    483
cyano            N#Cc1ccccc1C=O         N#Cc1ccc[c]c1C=O + [H]         484

substituent    molecule                                  product                                           bond dissociation enthalpy (kJ/mol)
carbamoyl      CC(=O)NCNS(=O)(=O)c1cccc(C(N)=O)c1        CC(=O)NCNS(=O)(=O)c1[c]c(C(N)=O)ccc1 + [H]        466
dimethylamino  CC(=O)NCNS(=O)(=O)c1cccc(N(C)C)c1         CC(=O)NCNS(=O)(=O)c1[c]c(N(C)C)ccc1 + [H]         471
methyl         CC(=O)NCNS(=O)(=O)c1cccc(C)c1             CC(=O)NCNS(=O)(=O)c1[c]c(C)ccc1 + [H]             474
methylthio     CSc1cccc(S(=O)(=O)NCNC(C)=O)c1            CSc1[c]c(S(=O)(=O)NCNC(C)=O)ccc1 + [H]            474
ethyl          CCc1cccc(S(=O)(=O)NCNC(C)=O)c1            CCc1[c]c(S(=O)(=O)NCNC(C)=O)ccc1 + [H]            474
vinyl          C=Cc1cccc(S(=O)(=O)NCNC(C)=O)c1           C=Cc1[c]c(S(=O)(=O)NCNC(C)=O)ccc1 + [H]           476
aminomethyl    CC(=O)NCNS(=O)(=O)c1cccc(CN)c1            CC(=O)NCNS(=O)(=O)c1[c]c(CN)ccc1 + [H]            477
cyclopropyl    CC(=O)NCNS(=O)(=O)c1cccc(C2CC2)c1         CC(=O)NCNS(=O)(=O)c1[c]c(C2CC2)ccc1 + [H]         478
H              CC(=O)NCNS(=O)(=O)c1ccccc1                CC(=O)NCNS(=O)(=O)c1[c]cccc1 + [H]                478
mercapto       CC(=O)NCNS(=O)(=O)c1cccc(S)c1             CC(=O)NCNS(=O)(=O)c1[c]c(S)ccc1 + [H]             479
methoxy        COc1cccc(S(=O)(=O)NCNC(C)=O)c1            COc1[c]c(S(=O)(=O)NCNC(C)=O)ccc1 + [H]            480
formyl         CC(=O)NCNS(=O)(=O)c1cccc(C=O)c1           CC(=O)NCNS(=O)(=O)c1[c]c(C=O)ccc1 + [H]           481
amino          CC(=O)NCNS(=O)(=O)c1cccc(N)c1             CC(=O)NCNS(=O)(=O)c1[c]c(N)ccc1 + [H]             482
ethynyl        C#Cc1cccc(S(=O)(=O)NCNC(C)=O)c1           C#Cc1[c]c(S(=O)(=O)NCNC(C)=O)ccc1 + [H]           482
bromo          CC(=O)NCNS(=O)(=O)c1cccc(Br)c1            CC(=O)NCNS(=O)(=O)c1[c]c(Br)ccc1 + [H]            483
chloro         CC(=O)NCNS(=O)(=O)c1cccc(Cl)c1            CC(=O)NCNS(=O)(=O)c1[c]c(Cl)ccc1 + [H]            484
cyano          CC(=O)NCNS(=O)(=O)c1cccc(C#N)c1           CC(=O)NCNS(=O)(=O)c1[c]c(C#N)ccc1 + [H]           485
hydroxy        CC(=O)NCNS(=O)(=O)c1cccc(O)c1             CC(=O)NCNS(=O)(=O)c1[c]c(O)ccc1 + [H]             486
fluoro         CC(=O)NCNS(=O)(=O)c1cccc(F)c1             CC(=O)NCNS(=O)(=O)c1[c]c(F)ccc1 + [H]             489
nitro          CC(=O)NCNS(=O)(=O)c1cccc([N+](=O)[O-])c1  CC(=O)NCNS(=O)(=O)c1[c]c([N+](=O)[O-])ccc1 + [H]  490

### Proton affinity

substituent      molecule              product                   proton affinity (kJ/mol)
methylsulfonyl   CCCC(=O)OCS(C)(=O)=O  CCCC(=O)[OH+]CS(C)(=O)=O  752
hydroxy          CCCC(=O)OCO           CCCC(=O)[OH+]CO           752
mercapto         CCCC(=O)OCS           CCCC(=O)[OH+]CS           753
H                CCCC(=O)OC            CCCC(=O)[OH+]C            755
methyl           CCCC(=O)OCC           CCCC(=O)[OH+]CC           768
methylthio       CCCC(=O)OCSC          CCCC(=O)[OH+]CSC          771
vinyl            C=CCOC(=O)CCC         C=CC[OH+]C(=O)CCC         773
formyl           CCCC(=O)OCC=O         CCCC(=O)[OH+]CC=O         773
ethyl            CCCOC(=O)CCC          CCC[OH+]C(=O)CCC          773
isopropyl        CCCC(=O)OCC(C)C       CCCC(=O)[OH+]CC(C)C       778
hydroxymethyl    CCCC(=O)OCCO          CCCC(=O)[OH+]CCO          782
tert-butyl       CCCC(=O)OCC(C)(C)C    CCCC(=O)[OH+]CC(C)(C)C    782
cyclopropyl      CCCC(=O)OCC1CC1       CCCC(=O)[OH+]CC1CC1       783
phenyl           CCCC(=O)OCc1ccccc1    CCCC(=O)[OH+]Cc1ccccc1    787
methoxycarbonyl  CCCC(=O)OCC(=O)OC     CCCC(=O)[OH+]CC(=O)OC     789
benzyl           CCCC(=O)OCCc1ccccc1   CCCC(=O)[OH+]CCc1ccccc1   792
acetyl           CCCC(=O)OCC(C)=O      CCCC(=O)[OH+]CC(C)=O      795